Heats of reaction, computed (isolated molecules, 298.15 K, machine-learned potential, ±3 kJ/mol)

reaction	type	ΔH (kJ/mol)	Gibbs energy of reaction (kJ/mol)
C=CC1COC(C)C1 + Br ⇌ CC1CC(CCBr)CO1	addition of hydrogen bromide to the C=C bond	-70	-24
C=CC1COC(C=C)C1 + ClCl ⇌ C=CC1COC(C=C)C1Cl + Cl	chlorination of a saturated carbon	-124	-121